Computed proton affinities (isolated molecules, 298.15 K, machine-learned potential, ±0.02 eV):

**N#CC1CC(N)C(=O)O1**

| ion formed | atom | proton affinity (eV) |
| --- | --- | --- |
| N#CC1CC([NH3+])C(=O)O1 | N | 8.759 |
| N#CC1CC(N)C(=[OH+])O1 | O | 8.379 |
| [NH+]#CC1CC(N)C(=O)O1 | N | 8.066 |

**N#CC1CC(N)OC1=O**

| ion formed | atom | proton affinity (eV) |
| --- | --- | --- |
| N#CC1CC([NH3+])OC1=O | N | 8.674 |
| [NH+]#CC1CC(N)OC1=O | N | 8.106 |

**N#CC1CC(O)C(=O)O1**

| ion formed | atom | proton affinity (eV) |
| --- | --- | --- |
| N#CC1CC(O)C(=[OH+])O1 | O | 8.100 |
| [NH+]#CC1CC(O)C(=O)O1 | N | 7.923 |
| N#CC1CC([OH2+])C(=O)O1 | O | 7.445 |

**N#CC1CC(S)OC1=O**

| ion formed | atom | proton affinity (eV) |
| --- | --- | --- |
| N#CC1CC(S)OC1=[OH+] | O | 8.151 |
| [NH+]#CC1CC(S)OC1=O | N | 8.005 |
| N#CC1CC([SH2+])OC1=O | S | 7.541 |
| N#CC1CC(S)[OH+]C1=O | O | 7.360 |